Conformers, calculated (gas phase, atoms numbered as in the SMILES, hydrogens last, from a machine-learned potential, ±0.1 kcal/mol)

NC(=O)c1cnccn1

{"conformer": "1", "shape": "H10-N1-C2-O3 179°; N1-C2-C4-C5 -180°", "delta_e_kcal_per_mol": 0.00}
{"conformer": "2", "shape": "H10-N1-C2-O3 -9°; N1-C2-C4-C5 34°", "delta_e_kcal_per_mol": 7.82}

O=C[C@H](Oc1nc2[nH]cnc2cc1C(F)F)c1cnnnc1

{"conformer": "1", "shape": "O1-C2-C3-O4 -165°; C2-C3-O4-C5 65°; C3-O4-C5-N6 -3°; C12-C13-C14-F15 -120°; C2-C3-C17-C18 118°", "delta_e_kcal_per_mol": 0.00}
{"conformer": "2", "shape": "O1-C2-C3-O4 176°; C2-C3-O4-C5 163°; C3-O4-C5-N6 -4°; C12-C13-C14-F15 -121°; C2-C3-C17-C18 -75°", "delta_e_kcal_per_mol": 0.70}
{"conformer": "3", "shape": "O1-C2-C3-O4 165°; C2-C3-O4-C5 -62°; C3-O4-C5-N6 10°; C12-C13-C14-F15 121°; C2-C3-C17-C18 -40°", "delta_e_kcal_per_mol": 1.11}
{"conformer": "4", "shape": "O1-C2-C3-O4 20°; C2-C3-O4-C5 67°; C3-O4-C5-N6 3°; C12-C13-C14-F15 -13°; C2-C3-C17-C18 -110°", "delta_e_kcal_per_mol": 1.34}

CC(=O)[C@H](O)c1ccc(F)cc1

{"conformer": "1", "shape": "C1-C2-C4-O5 178°; C2-C4-O5-H17 5°; C2-C4-C6-C7 -100°; hydrogen bond O5-H···O3 1.96 Å", "delta_e_kcal_per_mol": 0.00}
{"conformer": "2", "shape": "C1-C2-C4-O5 -175°; C2-C4-O5-H17 0°; C2-C4-C6-C7 76°; hydrogen bond O5-H···O3 1.96 Å", "delta_e_kcal_per_mol": 0.10}
{"conformer": "3", "shape": "C1-C2-C4-O5 29°; C2-C4-O5-H17 -179°; C2-C4-C6-C7 -82°", "delta_e_kcal_per_mol": 3.09}
{"conformer": "4", "shape": "C1-C2-C4-O5 36°; C2-C4-O5-H17 76°; C2-C4-C6-C7 117°", "delta_e_kcal_per_mol": 3.65}

CN(C)c1cccc(P(C)C)c1

{"conformer": "1", "shape": "C1-N2-C4-C5 -163°; C7-C8-P9-C10 50°", "delta_e_kcal_per_mol": 0.00}
{"conformer": "2", "shape": "C1-N2-C4-C5 -163°; C7-C8-P9-C10 -132°", "delta_e_kcal_per_mol": 0.21}
{"conformer": "3", "shape": "C1-N2-C4-C5 20°; C7-C8-P9-C10 1°", "delta_e_kcal_per_mol": 0.22}
{"conformer": "4", "shape": "C1-N2-C4-C5 -136°; C7-C8-P9-C10 -47°", "delta_e_kcal_per_mol": 0.43}

CCC[C@](O)(C#N)OC

{"conformer": "1", "shape": "C1-C2-C3-C4 -179°; C2-C3-C4-O5 177°; C3-C4-O5-H17 50°; C3-C4-O8-C9 177°", "delta_e_kcal_per_mol": 0.00}
{"conformer": "2", "shape": "C1-C2-C3-C4 -180°; C2-C3-C4-O5 58°; C3-C4-O5-H17 53°; C3-C4-O8-C9 176°", "delta_e_kcal_per_mol": 0.26}
{"conformer": "3", "shape": "C1-C2-C3-C4 -179°; C2-C3-C4-O5 -63°; C3-C4-O5-H17 53°; C3-C4-O8-C9 175°", "delta_e_kcal_per_mol": 0.61}
{"conformer": "4", "shape": "C1-C2-C3-C4 178°; C2-C3-C4-O5 -60°; C3-C4-O5-H17 -159°; C3-C4-O8-C9 -179°", "delta_e_kcal_per_mol": 1.12}
{"conformer": "5", "shape": "C1-C2-C3-C4 179°; C2-C3-C4-O5 -65°; C3-C4-O5-H17 169°; C3-C4-O8-C9 62°", "delta_e_kcal_per_mol": 1.47}

COC(=O)COC(=O)COC(F)(F)F

{"conformer": "1", "shape": "C1-O2-C3-O4 -1°; O2-C3-C5-O6 -176°; C3-C5-O6-C7 73°; C5-O6-C7-O8 7°; O6-C7-C9-O10 -173°", "delta_e_kcal_per_mol": 0.00}
{"conformer": "2", "shape": "C1-O2-C3-O4 -4°; O2-C3-C5-O6 -10°; C3-C5-O6-C7 -69°; C5-O6-C7-O8 -4°; O6-C7-C9-O10 -175°", "delta_e_kcal_per_mol": 0.59}
{"conformer": "3", "shape": "C1-O2-C3-O4 -3°; O2-C3-C5-O6 -12°; C3-C5-O6-C7 -70°; C5-O6-C7-O8 -4°; O6-C7-C9-O10 174°", "delta_e_kcal_per_mol": 0.71}
{"conformer": "4", "shape": "C1-O2-C3-O4 -3°; O2-C3-C5-O6 -10°; C3-C5-O6-C7 -71°; C5-O6-C7-O8 -3°; O6-C7-C9-O10 178°", "delta_e_kcal_per_mol": 0.92}
{"conformer": "5", "shape": "C1-O2-C3-O4 2°; O2-C3-C5-O6 11°; C3-C5-O6-C7 71°; C5-O6-C7-O8 0°; O6-C7-C9-O10 -19°", "delta_e_kcal_per_mol": 0.95}